Computed conformers (gas phase, atoms numbered as in the SMILES, hydrogens last, machine-learned potential, ±0.1 kcal/mol)

NC/C=C(/O)Cc1cccs1:

| conformer | shape | energy above the lowest (kcal/mol) |
| --- | --- | --- |
| 1 | H12-N1-C2-C3 60°; N1-C2-C3-C4 105°; C3-C4-O5-H17 3°; C3-C4-C6-C7 -99°; C4-C6-C7-C8 -82° | 0.00 |
| 2 | H12-N1-C2-C3 53°; N1-C2-C3-C4 -111°; C3-C4-O5-H17 -159°; C3-C4-C6-C7 129°; C4-C6-C7-C8 107° | 0.17 |
| 3 | H12-N1-C2-C3 65°; N1-C2-C3-C4 -122°; C3-C4-O5-H17 5°; C3-C4-C6-C7 -98°; C4-C6-C7-C8 -86° | 0.27 |
| 4 | H12-N1-C2-C3 -62°; N1-C2-C3-C4 -107°; C3-C4-O5-H17 159°; C3-C4-C6-C7 -130°; C4-C6-C7-C8 -106° | 0.34 |
| 5 | H12-N1-C2-C3 -54°; N1-C2-C3-C4 -68°; C3-C4-O5-H17 161°; C3-C4-C6-C7 -130°; C4-C6-C7-C8 -107° | 0.48 |

NC/C=C(\O)Cc1cccs1:

| conformer | shape | energy above the lowest (kcal/mol) |
| --- | --- | --- |
| 1 | H12-N1-C2-C3 173°; N1-C2-C3-C4 -36°; C3-C4-O5-H17 12°; C3-C4-C6-C7 -1°; C4-C6-C7-C8 93°; hydrogen bond O5-H···N1 1.84 Å | 0.00 |
| 2 | H12-N1-C2-C3 173°; N1-C2-C3-C4 -37°; C3-C4-O5-H17 14°; C3-C4-C6-C7 -108°; C4-C6-C7-C8 127°; hydrogen bond O5-H···N1 1.84 Å | 0.34 |
| 3 | H12-N1-C2-C3 -68°; N1-C2-C3-C4 -36°; C3-C4-O5-H17 13°; C3-C4-C6-C7 -109°; C4-C6-C7-C8 -86°; hydrogen bond O5-H···N1 1.84 Å | 0.44 |
| 4 | H12-N1-C2-C3 172°; N1-C2-C3-C4 -35°; C3-C4-O5-H17 10°; C3-C4-C6-C7 112°; C4-C6-C7-C8 78°; hydrogen bond O5-H···N1 1.84 Å | 0.82 |
| 5 | H12-N1-C2-C3 -68°; N1-C2-C3-C4 -35°; C3-C4-O5-H17 11°; C3-C4-C6-C7 112°; C4-C6-C7-C8 -39°; hydrogen bond O5-H···N1 1.85 Å | 1.24 |

NCC/C(O)=C\B(O)O:

| conformer | shape | energy above the lowest (kcal/mol) |
| --- | --- | --- |
| 1 | H10-N1-C2-C3 -165°; N1-C2-C3-C4 -61°; C2-C3-C4-O5 -82°; C3-C4-O5-H16 178°; C4-C6-B7-O8 -32°; hydrogen bond O8-H···N1 1.89 Å | 0.00 |
| 2 | H10-N1-C2-C3 62°; N1-C2-C3-C4 -63°; C2-C3-C4-O5 -75°; C3-C4-O5-H16 177°; C4-C6-B7-O8 175° | 7.43 |
| 3 | H10-N1-C2-C3 58°; N1-C2-C3-C4 178°; C2-C3-C4-O5 -87°; C3-C4-O5-H16 176°; C4-C6-B7-O8 -1° | 8.26 |
| 4 | H10-N1-C2-C3 59°; N1-C2-C3-C4 -60°; C2-C3-C4-O5 93°; C3-C4-O5-H16 -179°; C4-C6-B7-O8 -179° | 8.42 |
| 5 | H10-N1-C2-C3 -54°; N1-C2-C3-C4 72°; C2-C3-C4-O5 -84°; C3-C4-O5-H16 179°; C4-C6-B7-O8 -2° | 8.90 |

19
NCC/C(O)=C\B(O)O conformer 1, 0.00 kcal/mol
N -1.7913 -0.3983 0.5893
C -1.0231 -1.6259 0.3488
C 0.4587 -1.2864 0.2171
C 0.7274 -0.3674 -0.9337
O 0.8026 -1.0848 -2.0963
C 0.8731 0.9658 -0.8766
B 0.8004 1.8485 0.4053
O 0.0190 1.5981 1.4892
O 1.5763 2.9768 0.4136
H -2.7197 -0.6175 0.9232
H -1.9048 0.1097 -0.2797
H -1.1586 -2.2802 1.2085
H -1.3588 -2.1670 -0.5392
H 0.8023 -0.8268 1.1407
H 1.0245 -2.2042 0.0563
H 0.9508 -0.4719 -2.8216
H 1.1222 1.4674 -1.8095
H -0.6358 0.8886 1.3435
H 1.4349 3.4754 1.2211

19
NCC/C(O)=C\B(O)O conformer 2, 7.43 kcal/mol
N -0.2935 1.2424 -1.8445
C 0.9941 1.4547 -1.1983
C 1.3597 0.4370 -0.1048
C 0.4038 0.4925 1.0380
O 0.6499 1.5954 1.7993
C -0.6039 -0.3577 1.3109
B -1.0093 -1.6303 0.5466
O -2.0164 -2.3720 1.1122
O -0.4057 -1.9933 -0.6354
H -1.0342 1.3179 -1.1584
H -0.3433 0.2934 -2.1937
H 1.0029 2.4590 -0.7758
H 1.7691 1.4241 -1.9640
H 2.3559 0.6683 0.2768
H 1.3686 -0.5630 -0.5273
H -0.0051 1.6359 2.5016
H -1.1993 -0.1299 2.1924
H -2.2759 -3.1506 0.6200
H -0.7174 -2.8239 -0.9957

19
NCC/C(O)=C\B(O)O conformer 3, 8.26 kcal/mol
N 0.3769 -1.4772 -2.5938
C 0.7764 -0.6143 -1.4909
C 0.3428 -1.1008 -0.1017
C 0.8294 -0.1798 0.9690
O 2.0885 -0.5285 1.3557
C 0.1881 0.8887 1.4771
B -1.2039 1.4137 1.0882
O -1.9498 0.8061 0.1051
O -1.6433 2.5242 1.7656
H -0.6291 -1.5860 -2.6008
H 0.7673 -2.4031 -2.4757
H 1.8609 -0.5070 -1.5154
H 0.3506 0.3741 -1.6613
H -0.7410 -1.1680 -0.0710
H 0.7652 -2.0900 0.0810
H 2.4005 0.1184 1.9947
H 0.7211 1.4603 2.2330
H -2.7999 1.2164 -0.0552
H -2.5007 2.8528 1.4963

19
NCC/C(O)=C\B(O)O conformer 4, 8.42 kcal/mol
N -0.1448 2.5390 -0.9621
C -0.5630 1.1845 -1.2960
C -1.2313 0.3830 -0.1686
C -0.3296 0.2132 1.0125
O -0.5419 1.2030 1.9268
C 0.6115 -0.7333 1.1879
B 0.9555 -1.8940 0.2393
O 1.9506 -2.7427 0.6565
O 0.2976 -2.0558 -0.9565
H 0.5186 2.5170 -0.1985
H -0.9365 3.0719 -0.6251
H -1.2575 1.2416 -2.1347
H 0.3103 0.6333 -1.6425
H -2.1303 0.9031 0.1650
H -1.5133 -0.5936 -0.5540
H 0.0641 1.0710 2.6621
H 1.1959 -0.6736 2.1031
H 2.1595 -3.4544 0.0515
H 0.5848 -2.8133 -1.4666

NCC/C(O)=C/[C@H]1CO1:

| conformer | shape | energy above the lowest (kcal/mol) |
| --- | --- | --- |
| 1 | H10-N1-C2-C3 -75°; N1-C2-C3-C4 -67°; C2-C3-C4-O5 53°; C3-C4-O5-H16 -17°; C4-C6-C7-C8 152°; hydrogen bond O5-H···N1 1.85 Å | 0.00 |
| 2 | H10-N1-C2-C3 61°; N1-C2-C3-C4 -67°; C2-C3-C4-O5 -67°; C3-C4-O5-H16 175°; C4-C6-C7-C8 -62°; hydrogen bond O5-H···O9 1.81 Å | 0.20 |
| 3 | H10-N1-C2-C3 -177°; N1-C2-C3-C4 67°; C2-C3-C4-O5 66°; C3-C4-O5-H16 179°; C4-C6-C7-C8 -66°; hydrogen bond O5-H···O9 1.81 Å | 0.45 |
| 4 | H10-N1-C2-C3 -59°; N1-C2-C3-C4 -64°; C2-C3-C4-O5 -65°; C3-C4-O5-H16 176°; C4-C6-C7-C8 -63°; hydrogen bond O5-H···O9 1.81 Å | 0.45 |
| 5 | H10-N1-C2-C3 51°; N1-C2-C3-C4 -73°; C2-C3-C4-O5 63°; C3-C4-O5-H16 179°; C4-C6-C7-C8 -66°; hydrogen bond O5-H···O9 1.80 Å | 1.14 |